Calculated deprotonation enthalpies of CC(N)(O)CCO (gas phase, 298.15 K, ±1.8 kJ/mol):

| ion formed | atom | deprotonation enthalpy (kJ/mol) |
| --- | --- | --- |
| CC(N)([O-])CCO | O | 1491.4 |
| CC(N)(O)CC[O-] | O | 1496.2 |
| CC([NH-])(O)CCO | N | 1549.5 |